Computed reaction energies (gas phase, 298.15 K, machine-learned potential, ±0.03 eV)

reaction,type,reaction enthalpy (eV),ΔG (eV)
CN(C)c1cccc2nc(CC3CCCC3)ncc12 + ClCl ⇌ CN(C)c1c(Cl)ccc2nc(CC3CCCC3)ncc12 + Cl,chlorination of the aromatic ring,-1.116,-1.121
CN(C)c1cccc2nc(CC3CCCC3)ncc12 + C ⇌ CC1CCCC1 + Cc1ncc2c(N(C)C)cccc2n1,exchange of groups with methane,0.134,-0.009
CN(C)c1cccc2nc(CC3CCCC3)ncc12 + O[N+](=O)[O-] ⇌ CN(C)c1cccc2nc(CC3CCCC3)nc([N+](=O)[O-])c12 + O,nitration of the aromatic ring with nitric acid,-1.078,-1.009
CN(C)c1cccc2nc(CC3CCCC3)ncc12 + ClCl ⇌ CN(C)c1cccc2nc(CC3CCC(Cl)C3)ncc12 + Cl,chlorination of a saturated carbon,-1.389,-1.332
CN(C)c1cccc2ncccc12 + ClCl ⇌ CN(CCl)c1cccc2ncccc12 + Cl,chlorination of a saturated carbon,-1.439,-1.419
CN(C)c1cccc2ncccc12 + ClCl ⇌ CN(C)c1ccc(Cl)c2ncccc12 + Cl,chlorination of the aromatic ring,-1.187,-1.167
CN(C)c1cccc2ncccc12 + O[N+](=O)[O-] ⇌ CN(C)c1cccc2nc([N+](=O)[O-])ccc12 + O,nitration of the aromatic ring with nitric acid,-1.280,-1.223
CN(C)c1cccc2ncccc12 + ClCl ⇌ CN(C)c1cccc2nccc(Cl)c12 + Cl,chlorination of the aromatic ring,-1.015,-0.984
CN(C)c1ccnc(NO)n1 + ClCl ⇌ CN(C)c1cc(Cl)nc(NO)n1 + Cl,chlorination of the aromatic ring,-1.345,-1.327
CN(C)c1ccnc(NO)n1 + ClCl ⇌ CN(CCl)c1ccnc(NO)n1 + Cl,chlorination of a saturated carbon,-1.372,-1.308
CN(C)c1ccnc(NO)n1 + O[N+](=O)[O-] ⇌ CN(C)c1cc([N+](=O)[O-])nc(NO)n1 + O,nitration of the aromatic ring with nitric acid,-1.231,-1.182
CN(C)c1ccnc(NO)n1 + O[N+](=O)[O-] ⇌ CN(C)c1nc(NO)ncc1[N+](=O)[O-] + O,nitration of the aromatic ring with nitric acid,-1.025,-0.917